Calculated bonds broken and formed (isolated molecules, 298.15 K, bond dissociation enthalpies in kcal/mol, ±0.5 kcal/mol):

C=C(O)CC(F)F + chloromethane (CCl) -> CCC(F)F + C=C(O)Cl; broken C-C in C=C(O)CC(F)F 103.7, C-Cl in chloromethane (CCl) 83.6; formed C-C in CCC(F)F 92.6, C-Cl in C=C(O)Cl 93.8; ΔH 187.3 - 186.4 = 0.9 kcal/mol

CC(CCl)CCN + hydrogen bromide (Br) -> CC(Br)(CCl)CCN + hydrogen ([H][H]); broken C-H in CC(CCl)CCN 95.2, Br-H in hydrogen bromide (Br) 87.2; formed C-Br in CC(Br)(CCl)CCN 67.9, H-H in hydrogen ([H][H]) 104.1; ΔH 182.4 - 172.0 = 10.4 kcal/mol